# Reaction thermochemistry, computed (isolated molecules, 298.15 K, ±0.6 kcal/mol)

reaction: type; heat of reaction (kcal/mol)
- CCC(N)COC(C)=O + chlorine, ClCl = CC(=O)OCC(N)C(C)Cl + hydrogen chloride, Cl: chlorination of a saturated carbon; -32.0
- CCC(N)COC(C)=O + methane, C = ethane, CC + CC(=O)OCC(C)N: exchange of groups with methane; 2.1
- CCC(N)C[N+](=O)[O-] + chlorine, ClCl = CC(Cl)C(N)C[N+](=O)[O-] + hydrogen chloride, Cl: chlorination of a saturated carbon; -31.5
- CCC(N)C[N+](=O)[O-] + 3 hydrogen, [H][H] = CCC(N)CN + 2 water, O: reduction of the nitro group with hydrogen; -103.0
- CCCC(N)CBr = C=C(N)CCC + hydrogen bromide, Br: loss of hydrogen bromide; 11.4
- CCCC(N)CBr + ammonia, N = CCCC(N)CN + hydrogen bromide, Br: exchange of bromine for amino; 5.4
- CCCC(N)CC + chlorine, ClCl = CCC(N)CCCCl + hydrogen chloride, Cl: chlorination of a saturated carbon; -29.3
- CCCC(N)CC + chlorine, ClCl = CCC(N)CC(C)Cl + hydrogen chloride, Cl: chlorination of a saturated carbon; -32.7
- CCCC(N)CC(=O)O + methylamine, CN = CCCC(N)CC(=O)NC + water, O: condensation of the acid with methylamine; -6.9
- CCCC(N)CC(=O)O + methane, C = ethane, CC + CCC(N)CC(=O)O: exchange of groups with methane; 2.5
- CCCC(N)CC(C)C + chlorine, ClCl = CCCC(N)CC(C)CCl + hydrogen chloride, Cl: chlorination of a saturated carbon; -28.4
- CCCC(N)CC(C)C + methane, C = ethane, CC + CCC(N)CC(C)C: exchange of groups with methane; 2.7
- CCCC(N)CC(N)=O + water, O = CCCC(N)CC(=O)O + ammonia, N: hydrolysis of the C(=O)-N bond; 1.7
- CCCC(N)CC(N)=O + chlorine, ClCl = CCC(Cl)C(N)CC(N)=O + hydrogen chloride, Cl: chlorination of a saturated carbon; -31.8
- CCCC(N)CC1CC1 + methane, C = CC(N)CC1CC1 + propane, CCC: exchange of groups with methane; 2.4
- CCCC(N)CC1CC1 + hydrogen, [H][H] = CCCC(N)CC(C)C: opening of the three-membered ring with hydrogen; -36.8
- CCCC(N)CCC + chlorine, ClCl = CCCC(N)CCCCl + hydrogen chloride, Cl: chlorination of a saturated carbon; -29.6
- CCCC(N)CCC + methane, C = butane, CCCC + CCCCN: exchange of groups with methane; 5.5
- CCCC(N)CN + methane, C = CC(N)CN + propane, CCC: exchange of groups with methane; 2.5
- CCCC(N)CN + chlorine, ClCl = CCCC(N)C(N)Cl + hydrogen chloride, Cl: chlorination of a saturated carbon; -35.5
- CCCC(N)CN(C)C + chlorine, ClCl = CCC(Cl)C(N)CN(C)C + hydrogen chloride, Cl: chlorination of a saturated carbon; -30.2
- CCCC(N)CN(C)C + methane, C = CCCC(C)N + trimethylamine, CN(C)C: exchange of groups with methane; 4.4
- CCCC(N)CS + chlorine, ClCl = CCC(Cl)C(N)CS + hydrogen chloride, Cl: chlorination of a saturated carbon; -31.8
- CCCC(N)CS + chlorine, ClCl = CCCC(N)C(S)Cl + hydrogen chloride, Cl: chlorination of a saturated carbon; -28.6